**Geometry, calculated (gas phase, Å, at the energy minimum)**

CCc1cncc2c(O[C@@H]3CCCc4nsnc43)n(CO)nc12, C15H17N5O2S

Rotational constants (GHz): 0.440, 0.158, 0.144

40
C15H17N5O2S
C -1.160 2.581 -0.203
C -0.790 -2.886 2.459
H -1.845 -0.466 4.012
C -0.411 2.082 -2.863
H 3.191 -0.967 -1.517
O 0.280 0.156 1.541
C -0.333 -2.731 3.875
C -1.204 3.119 -2.441
H -1.175 -2.959 4.534
C 0.039 1.210 -1.838
H -0.565 0.734 3.853
C 0.145 -1.300 4.123
C -1.139 -1.780 1.636
H 0.446 -3.459 4.092
C -0.972 -0.358 2.073
C 1.449 2.221 -4.545
H 1.709 2.061 -5.591
H 1.652 3.262 -4.297
N -0.944 -4.053 1.854
C 1.714 -1.505 -0.424
N 0.906 -0.330 -0.671
H 1.109 -1.140 3.638
H -1.590 3.818 -3.173
S -1.494 -3.741 0.353
O 3.072 -1.241 -0.603
H 0.293 -1.144 5.190
N 0.812 0.117 -1.945
H -0.658 2.505 -4.925
H 2.093 1.593 -3.932
N -1.554 -2.118 0.424
C 0.253 0.433 0.224
N -1.578 3.386 -1.147
H -1.786 0.259 1.691
H -1.457 2.811 0.814
C -0.857 -0.280 3.584
C -0.020 1.884 -4.295
H 1.354 -2.281 -1.100
H -0.203 0.844 -4.571
H 1.568 -1.799 0.610
C -0.349 1.463 -0.497

C=CCCC(=O)N(C)Cc1cccs1, C11H15NOS

Rotational constants (GHz): 1.626, 0.269, 0.252

29
C11H15NOS
N -0.502 -0.978 -0.367
H 1.146 -0.407 2.541
H -3.690 4.105 -1.191
C 2.742 -1.957 2.565
C -0.260 1.293 -1.288
C -0.488 2.757 -0.922
H 0.767 1.147 -1.633
C 2.924 -3.189 2.003
C -2.648 3.917 -1.404
H -0.193 -0.920 -2.439
H 0.096 2.986 -0.031
H -0.458 -2.518 -1.755
H 1.102 -1.718 -1.530
H -1.077 -2.790 0.452
H -2.394 2.543 0.158
C 1.494 -1.376 2.213
H -1.218 -1.388 1.523
C 0.023 -1.556 -1.588
O -0.675 0.800 1.019
H -0.913 1.012 -2.116
H -2.205 4.455 -2.232
C -0.589 -1.872 0.782
H 3.765 -3.852 2.111
C -0.494 0.364 -0.109
H 3.467 -1.488 3.212
C 0.749 -2.177 1.390
S 1.581 -3.643 1.046
C -1.932 3.065 -0.671
H -0.122 3.383 -1.737